**Proton affinities, computed (gas phase, 298.15 K, ±0.5 kcal/mol)**

CC(=O)c1ccc2c(F)c[nH]c2c1

ion formed: atom; proton affinity (kcal/mol)
CC(=[OH+])c1ccc2c(F)c[nH]c2c1: O; 212.7

CN1CC(Cc2ccccc2)CC1=O

CN1CC(Cc2ccccc2)CC1=[OH+]: O; 222.5

CN(C1CCCSCC1)C1(OCB(O)O)CSCN1

C[NH+](C1CCCSCC1)C1(OCB(O)O)CSCN1: N; 225.4
CN(C1CCCSCC1)C1(OCB(O)O)CSC[NH2+]1: N; 218.3
CN(C1CCC[SH+]CC1)C1(OCB(O)O)CSCN1: S; 205.9
CN(C1CCCSCC1)C1(OCB(O)O)C[SH+]CN1: S; 201.9

COC(O)CC(F)C(C)c1cc(C)c(C)c(C#CN(C)C)n1

COC(O)CC(F)C(C)c1cc(C)c(C)c(C#CN(C)C)[nH+]1: N; 247.1
COC(O)CC(F)C(C)c1cc(C)c(C)c(C#C[NH+](C)C)n1: N; 221.1

NC(=O)C(=C=O)CF

NC(=[OH+])C(=C=O)CF: O; 204.3
NC(=O)C(=C=[OH+])CF: O; 152.1

NCc1cocc1S

[NH3+]Cc1cocc1S: N; 221.5

CC(=O)N1CCN(S)CC1

CC(=[OH+])N1CCN(S)CC1: O; 217.2
CC(=O)N1CC[NH+](S)CC1: N; 210.5
CC(=O)N1CCN([SH2+])CC1: S; 186.5

NC(CF)CCF

[NH3+]C(CF)CCF: N; 219.8

COC(=O)CCBr

COC(=[OH+])CCBr: O; 199.6
C[OH+]C(=O)CCBr: O; 174.0

C=CC1CCC(C(=O)O)C1

C=CC1CCC(C(O)=[OH+])C1: O; 201.6